# Calculated proton affinities (gas phase, 298.15 K, ±2 kJ/mol)

## COc1ccc(C#N)nn1

ion formed	atom	proton affinity (kJ/mol)
COc1ccc(C#N)[nH+]n1	N	874
COc1ccc(C#N)n[nH+]1	N	873
COc1ccc(C#[NH+])nn1	N	797
C[OH+]c1ccc(C#N)nn1	O	702

## COc1ccc(C(=O)O)nn1

ion formed	atom	proton affinity (kJ/mol)
COc1ccc(C(=O)O)[nH+]n1	N	911
COc1ccc(C(=O)O)n[nH+]1	N	892
COc1ccc(C(O)=[OH+])nn1	O	839
C[OH+]c1ccc(C(=O)O)nn1	O	714